Geometry and vibrations of O=C(O)c1ccncc1CO, C7H7NO3 (computed, gas phase, Å, at the energy minimum)

Vibrational wavenumbers, cm⁻¹: 50, 118, 138, 190, 228, 301, 330, 396, 433, 504, 520, 556, 616, 640, 659, 734, 763, 808, 859, 871, 952, 973, 1003, 1071, 1090, 1118, 1190, 1221, 1227, 1235, 1272, 1338, 1393, 1396, 1438, 1444, 1506, 1527, 1609, 1634, 1784, 3040, 3105, 3168, 3185, 3228, 3771, 3792
Zero-point energy: 86.4 kcal/mol
Entropy at 298.15 K (vibrations below 60 cm^-1 counted as 60): 397.0 J/(mol K)
Rotational constants (GHz): 1.485, 1.135, 0.670

18
C7H7NO3
O 0.125 -2.351 0.660
C -0.604 -1.421 0.916
O -1.674 -1.561 1.715
C -0.436 -0.031 0.419
C -1.119 1.011 1.042
C -0.927 2.307 0.587
N -0.126 2.613 -0.435
C 0.511 1.603 -1.027
C 0.410 0.262 -0.658
C 1.198 -0.766 -1.434
O 2.306 -1.267 -0.717
H -1.676 -2.483 2.002
H -1.781 0.814 1.871
H -1.439 3.135 1.060
H 1.153 1.871 -1.857
H 0.541 -1.577 -1.753
H 1.598 -0.286 -2.325
H 1.941 -1.872 -0.064